# Calculated length of the C=O bond by substituent (gas phase)

| substituent | molecule | length of the C=O bond (Å) |
| --- | --- | --- |
| phenyl | O=C(O)C(Cc1ccccc1)C(=O)O | 1.202 |
| fluoro | O=C(O)C(CF)C(=O)O | 1.200 |
| cyanomethyl | N#CCCC(C(=O)O)C(=O)O | 1.202 |
| cyano | N#CCC(C(=O)O)C(=O)O | 1.201 |
| trimethylsilyl | C[Si](C)(C)CC(C(=O)O)C(=O)O | 1.199 |
| H | CC(C(=O)O)C(=O)O | 1.212 |
| vinyl | C=CCC(C(=O)O)C(=O)O | 1.211 |
| tert-butyl | CC(C)(C)CC(C(=O)O)C(=O)O | 1.201 |
| hydroxy | O=C(O)C(CO)C(=O)O | 1.207 |

| substituent | molecule | length of the C=O bond (Å) |
| --- | --- | --- |
| cyclobutyl | CS(=O)(=O)C(=C=O)CC1CCC1 | 1.154 |
| acetamido | CC(=O)NCC(=C=O)S(C)(=O)=O | 1.153 |
| 4-chlorophenyl | CS(=O)(=O)C(=C=O)Cc1ccc(Cl)cc1 | 1.154 |
| cyclopropyl | CS(=O)(=O)C(=C=O)CC1CC1 | 1.154 |
| 4-methylphenyl | Cc1ccc(CC(=C=O)S(C)(=O)=O)cc1 | 1.155 |
| cyanomethyl | CS(=O)(=O)C(=C=O)CCC#N | 1.150 |
| 4-nitrophenyl | CS(=O)(=O)C(=C=O)Cc1ccc([N+](=O)[O-])cc1 | 1.153 |
| H | CC(=C=O)S(C)(=O)=O | 1.154 |